**Proton affinities, computed (gas phase, 298.15 K, from a machine-learned potential, ±2 kJ/mol)**

CC(CCO)S(C)(=O)=O

{"ion_formed": "CC(CCO)S(C)(=O)=[OH+]", "atom": "O", "proton_affinity_kj_per_mol": 869}

C=CCC(=O)OCF

{"ion_formed": "C=CCC(=[OH+])OCF", "atom": "O", "proton_affinity_kj_per_mol": 813}

CC1OC1CN

{"ion_formed": "CC1OC1C[NH3+]", "atom": "N", "proton_affinity_kj_per_mol": 917}

CC(=O)NCC(=O)CN

{"ion_formed": "CC(=O)NCC(=O)C[NH3+]", "atom": "N", "proton_affinity_kj_per_mol": 949}
{"ion_formed": "CC(=[OH+])NCC(=O)CN", "atom": "O", "proton_affinity_kj_per_mol": 907}

N#CC1=CCCS1(=O)=O

{"ion_formed": "[NH+]#CC1=CCCS1(=O)=O", "atom": "N", "proton_affinity_kj_per_mol": 777}
{"ion_formed": "N#CC1=CCCS1(=O)=[OH+]", "atom": "O", "proton_affinity_kj_per_mol": 772}